**Reaction enthalpies from bond strengths, calculated (gas phase, 298.15 K, bond dissociation enthalpies in kJ/mol, machine-learned potential, ±2 kJ/mol)**

CC(C)CC=CC(=O)CN + C -> CN + CC(=O)C=CCC(C)C: ΔH 19.3 kJ/mol
  broken: N-C in CC(C)CC=CC(=O)CN 338.5, C-H in C 438.0
  formed: N-C in CN 352.4, C-H in CC(=O)C=CCC(C)C 404.8

CC(C)CC=CC(=O)CO + OO -> CO + CC(O)CC=CC(=O)CO: ΔH -202.7 kJ/mol
  broken: C-C in CC(C)CC=CC(=O)CO 372.4, O-O in OO 209.5
  formed: C-O in CO 384.1, C-O in CC(O)CC=CC(=O)CO 400.5